Calculated proton affinities (gas phase, 298.15 K, ±1.8 kJ/mol):

ClCOC1CCCC1

{"ion_formed": "ClC[OH+]C1CCCC1", "atom": "O", "proton_affinity_kj_per_mol": 794.3}

ClCc1ncns1

{"ion_formed": "ClCc1[nH+]cns1", "atom": "N", "proton_affinity_kj_per_mol": 864.8}
{"ion_formed": "ClCc1nc[nH+]s1", "atom": "N", "proton_affinity_kj_per_mol": 835.8}

ClCc1nnco1

{"ion_formed": "ClCc1[nH+]nco1", "atom": "N", "proton_affinity_kj_per_mol": 856.8}
{"ion_formed": "ClCc1n[nH+]co1", "atom": "N", "proton_affinity_kj_per_mol": 844.9}

ClCc1nnno1

{"ion_formed": "ClCc1[nH+]nno1", "atom": "N", "proton_affinity_kj_per_mol": 794.5}
{"ion_formed": "ClCc1n[nH+]no1", "atom": "N", "proton_affinity_kj_per_mol": 751.0}
{"ion_formed": "ClCc1nn[nH+]o1", "atom": "N", "proton_affinity_kj_per_mol": 706.8}